Enthalpies of isomers (calculated, gas phase, 298.15 K):

C7H13N3O (±2 kJ/mol)

isomer,enthalpy above the lowest of these (kJ/mol)
CC(C)n1ncnc1CCO,0.0
CC(C)(C)Oc1cc(N)n[nH]1,45.8
CC(C)c1[nH]nnc1CCO,73.7
C[C@H](Oc1cn[nH]c1)N(C)C,138.7
CC[C@H](C)ONc1ccn[nH]1,214.6

C12H13NO3 (±3 kJ/mol)

isomer,enthalpy above the lowest of these (kJ/mol)
CC(=O)N[C@H](O)/C=C/C(=O)c1ccccc1,0.0
COc1ccc(/C(=C/[N+](=O)[O-])C2CC2)cc1,432.2

C16H29BN2O3Si (±1.4 kJ/mol)

isomer,enthalpy above the lowest of these (kJ/mol)
CC(C)[C@H](Cc1ncc2c(n1)CCC[C@H]2[Si](C)(C)C)OB(O)O,0.0
CC(C)[C@H](Cc1ncc2c(n1)CCC[C@@H]2[Si](C)(C)C)OB(O)O,1.9

C10H14N2 (±0.9 kJ/mol)

isomer,enthalpy above the lowest of these (kJ/mol)
NCC/C=C/c1cccc(N)c1,0.0
NCC/C=C\c1cccc(N)c1,4.9

C11H18N5OP3 (±1.3 kJ/mol)

isomer,enthalpy above the lowest of these (kJ/mol)
CP(C)[C@H](/C=N/O)[P@@](C)c1ncnc([P@](C)CC#N)n1,0.0
CP(C)[C@H](/C=N/O)[P@](C)c1ncnc([P@](C)CC#N)n1,4.8
CP(C)[C@H](/C=N/O)[P@](C)c1ncnc([P@@](C)CC#N)n1,9.1
CP(C)[C@H](/C=N/O)[P@@](C)c1ncnc([P@@](C)CC#N)n1,17.2

C18H25F3N2S (±1.4 kJ/mol)

isomer,enthalpy above the lowest of these (kJ/mol)
CSC[C@H](C)c1cc(/N=N/[C@@H]2CCCC[C@@H](C(F)F)C2)ccc1F,0.0
CSC[C@H](C)c1cc(/N=N/[C@H]2CCCC[C@@H](C(F)F)C2)ccc1F,2.2
CSC[C@H](C)c1cc(/N=N/[C@@H]2CCCC[C@H](C(F)F)C2)ccc1F,2.4
CSC[C@H](C)c1cc(/N=N/[C@H]2CCCC[C@H](C(F)F)C2)ccc1F,5.5

C8H9NO (±1.9 kJ/mol)

isomer,enthalpy above the lowest of these (kJ/mol)
CC(=O)c1ncccc1C,0.0
CCc1ccc(C=O)nc1,22.2
C=Cc1cnccc1CO,89.1

C8H14N2O (±0.9 kJ/mol)

isomer,enthalpy above the lowest of these (kJ/mol)
CC(C)(C)/C(CCC#N)=N/O,0.0
CC(C)(C)/C(CCC#N)=N\O,13.9